Acidities (calculated, isolated molecules, 298.15 K, from a machine-learned potential, ±0.02 eV)

Nc1cc(CO)on1

ion formed        atom  deprotonation enthalpy (eV)
[NH-]c1cc(CO)on1  N     15.595
Nc1cc(C[O-])on1   O     15.780

Nc1cc(Cl)no1

ion formed        atom  deprotonation enthalpy (eV)
[NH-]c1cc(Cl)no1  N     14.950

Nc1cc(F)on1

ion formed       atom  deprotonation enthalpy (eV)
[NH-]c1cc(F)on1  N     15.478

Nc1cc(O)on1

ion formed       atom  deprotonation enthalpy (eV)
Nc1cc([O-])on1   O     14.370
[NH-]c1cc(O)on1  N     15.704

Nc1cc(S)on1

ion formed       atom  deprotonation enthalpy (eV)
Nc1cc([S-])on1   S     14.229
[NH-]c1cc(S)on1  N     15.561

Nc1ccc(-c2cc(-c3ccccc3)no2)cc1

ion formed                          atom  deprotonation enthalpy (eV)
[NH-]c1ccc(-c2cc(-c3ccccc3)no2)cc1  N     15.237

Nc1ccc(-c2cc(-c3cccs3)no2)cc1

ion formed                         atom  deprotonation enthalpy (eV)
[NH-]c1ccc(-c2cc(-c3cccs3)no2)cc1  N     15.212

Nc1ccc(-c2cc(N)on2)cc1

ion formed                  atom  deprotonation enthalpy (eV)
[NH-]c1cc(-c2ccc(N)cc2)no1  N     15.234
[NH-]c1ccc(-c2cc(N)on2)cc1  N     15.547

Nc1ccc(-c2cc([N+](=O)[O-])no2)cc1

ion formed                             atom  deprotonation enthalpy (eV)
[NH-]c1ccc(-c2cc([N+](=O)[O-])no2)cc1  N     14.888

Nc1ccc(-c2cc([SiH3])no2)cc1

ion formed                       atom  deprotonation enthalpy (eV)
[NH-]c1ccc(-c2cc([SiH3])no2)cc1  N     15.218

Nc1ccc(-c2ccon2)cc1

ion formed               atom  deprotonation enthalpy (eV)
[NH-]c1ccc(-c2ccon2)cc1  N     15.463

Nc1ccno1

ion formed    atom  deprotonation enthalpy (eV)
[NH-]c1ccno1  N     15.312